Bond strengths, computed (gas phase, 298.15 K, machine-learned potential, ±0.5 kcal/mol)

**CC(=O)OC(N)C(=O)NCBr**

bond: radicals formed; bond dissociation enthalpy (kcal/mol)
N-H: CC(=O)OC(N)C(=O)[N]CBr + [H]; 112.7
N-H: CC(=O)OC([NH])C(=O)NCBr + [H]; 104.4
C-O: C[C]=O + NC([O])C(=O)NCBr; 101.5
C-N: CC(=O)OC(N)[C]=O + [NH]CBr; 100.8
C-N: CC(=O)OC(N)C([NH])=O + [CH2]Br; 99.4
C-H: [CH2]C(=O)OC(N)C(=O)NCBr + [H]; 98.8
C-C: [CH3] + NC(O[C]=O)C(=O)NCBr; 96.0
C-H: CC(=O)OC(N)C(=O)N[CH]Br + [H]; 95.8
C-H: CC(=O)O[C](N)C(=O)NCBr + [H]; 92.5
C-C: CC(=O)O[CH]N + O=[C]NCBr; 87.0
C-N: CC(=O)O[CH]C(=O)NCBr + [NH2]; 85.5
C-O: CC([O])=O + N[CH]C(=O)NCBr; 79.6
C-Br: [CH2]NC(=O)C(N)OC(C)=O + [Br]; 63.7

**CC(=O)OC(N)C(=O)NCC(=O)O**

N-H: CC(=O)OC(N)C(=O)[N]CC(=O)O + [H]; 111.6
O-H: CC(=O)OC(N)C(=O)NCC([O])=O + [H]; 111.1
C-O: CC(=O)OC(N)C(=O)NC[C]=O + [OH]; 110.2
N-H: CC(=O)OC([NH])C(=O)NCC(=O)O + [H]; 104.4
C-N: CC(=O)OC(N)[C]=O + [NH]CC(=O)O; 101.1
C-H: [CH2]C(=O)OC(N)C(=O)NCC(=O)O + [H]; 99.5
C-O: C[C]=O + NC([O])C(=O)NCC(=O)O; 99.2
C-N: CC(=O)OC(N)C([NH])=O + [CH2]C(=O)O; 95.3
C-C: [CH3] + NC(O[C]=O)C(=O)NCC(=O)O; 94.3
C-H: CC(=O)O[C](N)C(=O)NCC(=O)O + [H]; 93.0
C-H: CC(=O)OC(N)C(=O)N[CH]C(=O)O + [H]; 86.2
C-C: CC(=O)O[CH]N + O=[C]NCC(=O)O; 86.0
C-N: CC(=O)O[CH]C(=O)NCC(=O)O + [NH2]; 85.5
C-C: [CH2]NC(=O)C(N)OC(C)=O + O=[C]O; 85.2
C-O: CC([O])=O + N[CH]C(=O)NCC(=O)O; 79.9

**CC(=O)OC(N)C(=O)NCC(F)(F)F**

C-F: CC(=O)OC(N)C(=O)NC[C](F)F + [F]; 127.7
N-H: CC(=O)OC(N)C(=O)[N]CC(F)(F)F + [H]; 112.7
N-H: CC(=O)OC([NH])C(=O)NCC(F)(F)F + [H]; 104.2
C-N: CC(=O)OC(N)[C]=O + [NH]CC(F)(F)F; 101.6
C-N: CC(=O)OC(N)C([NH])=O + [CH2]C(F)(F)F; 100.4
C-O: C[C]=O + NC([O])C(=O)NCC(F)(F)F; 99.3
C-H: [CH2]C(=O)OC(N)C(=O)NCC(F)(F)F + [H]; 98.8
C-H: CC(=O)OC(N)C(=O)N[CH]C(F)(F)F + [H]; 95.9
C-C: [CH3] + NC(O[C]=O)C(=O)NCC(F)(F)F; 94.3
C-C: [CH2]NC(=O)C(N)OC(C)=O + F[C](F)F; 91.9
C-H: CC(=O)O[C](N)C(=O)NCC(F)(F)F + [H]; 89.5
C-C: CC(=O)O[CH]N + O=[C]NCC(F)(F)F; 86.6
C-N: CC(=O)O[CH]C(=O)NCC(F)(F)F + [NH2]; 85.7
C-O: CC([O])=O + N[CH]C(=O)NCC(F)(F)F; 80.0

**CC(=O)OC(N)C(=O)NCC(N)=O**

N-H: CC(=O)OC(N)C(=O)NCC([NH])=O + [H]; 112.3
N-H: CC(=O)OC(N)C(=O)[N]CC(N)=O + [H]; 110.3
N-H: CC(=O)OC([NH])C(=O)NCC(N)=O + [H]; 103.5
C-N: CC(=O)OC(N)C(=O)NC[C]=O + [NH2]; 100.5
C-N: CC(=O)OC(N)[C]=O + [NH]CC(N)=O; 99.5
C-H: [CH2]C(=O)OC(N)C(=O)NCC(N)=O + [H]; 99.3
C-O: C[C]=O + NC(=O)CNC(=O)C(N)[O]; 99.0
C-N: CC(=O)OC(N)C([NH])=O + [CH2]C(N)=O; 96.8
C-C: [CH3] + NC(=O)CNC(=O)C(N)O[C]=O; 95.8
C-H: CC(=O)O[C](N)C(=O)NCC(N)=O + [H]; 91.7
C-H: CC(=O)OC(N)C(=O)N[CH]C(N)=O + [H]; 86.0
C-C: CC(=O)O[CH]N + NC(=O)CN[C]=O; 85.7
C-N: CC(=O)O[CH]C(=O)NCC(N)=O + [NH2]; 84.6
C-C: [CH2]NC(=O)C(N)OC(C)=O + N[C]=O; 80.7
C-O: CC([O])=O + N[CH]C(=O)NCC(N)=O; 78.7

**CC(=O)OC(N)C(=O)NCC=O**

N-H: CC(=O)OC(N)C(=O)[N]CC=O + [H]; 112.0
N-H: CC(=O)OC([NH])C(=O)NCC=O + [H]; 103.8
C-N: CC(=O)OC(N)[C]=O + [NH]CC=O; 101.1
C-H: [CH2]C(=O)OC(N)C(=O)NCC=O + [H]; 99.9
C-O: C[C]=O + NC([O])C(=O)NCC=O; 98.7
C-C: [CH3] + NC(O[C]=O)C(=O)NCC=O; 95.5
C-N: CC(=O)OC(N)C([NH])=O + [CH2]C=O; 92.3
C-H: CC(=O)OC(N)C(=O)NC[C]=O + [H]; 90.4
C-H: CC(=O)O[C](N)C(=O)NCC=O + [H]; 86.1
C-C: CC(=O)O[CH]N + O=[C]NCC=O; 85.5
C-N: CC(=O)O[CH]C(=O)NCC=O + [NH2]; 84.9
C-H: CC(=O)OC(N)C(=O)N[CH]C=O + [H]; 83.2
C-O: CC([O])=O + N[CH]C(=O)NCC=O; 79.3
C-C: [CH2]NC(=O)C(N)OC(C)=O + [CH]=O; 76.2

**CC(=O)OC(N)C(=O)NCCN**

N-H: CC(=O)OC(N)C(=O)[N]CCN + [H]; 110.4
N-H: CC(=O)OC([NH])C(=O)NCCN + [H]; 102.8
N-H: CC(=O)OC(N)C(=O)NCC[NH] + [H]; 101.6
C-N: CC(=O)OC(N)[C]=O + [NH]CCN; 101.2
C-N: CC(=O)OC(N)C([NH])=O + [CH2]CN; 101.2
C-H: [CH2]C(=O)OC(N)C(=O)NCCN + [H]; 98.8
C-O: C[C]=O + NCCNC(=O)C(N)[O]; 97.6
C-C: [CH3] + NCCNC(=O)C(N)O[C]=O; 96.0
C-H: CC(=O)OC(N)C(=O)N[CH]CN + [H]; 94.3
C-H: CC(=O)O[C](N)C(=O)NCCN + [H]; 94.0
C-H: CC(=O)OC(N)C(=O)NC[CH]N + [H]; 91.9
C-N: [CH2]CNC(=O)C(N)OC(C)=O + [NH2]; 87.2
C-N: CC(=O)O[CH]C(=O)NCCN + [NH2]; 85.6
C-C: CC(=O)O[CH]N + NCCN[C]=O; 84.8
C-C: [CH2]NC(=O)C(N)OC(C)=O + [CH2]N; 76.7
C-O: CC([O])=O + N[CH]C(=O)NCCN; 76.4

**CC(=O)OC(N)C(=O)NCF**

N-H: CC(=O)OC(N)C(=O)[N]CF + [H]; 110.9
C-F: [CH2]NC(=O)C(N)OC(C)=O + [F]; 107.1
C-N: CC(=O)OC(N)C([NH])=O + [CH2]F; 103.1
N-H: CC(=O)OC([NH])C(=O)NCF + [H]; 103.1
C-H: CC(=O)OC(N)C(=O)N[CH]F + [H]; 98.9
C-N: CC(=O)OC(N)[C]=O + [NH]CF; 98.6
C-O: C[C]=O + NC([O])C(=O)NCF; 98.0
C-H: [CH2]C(=O)OC(N)C(=O)NCF + [H]; 97.5
C-C: [CH3] + NC(O[C]=O)C(=O)NCF; 94.7
C-H: CC(=O)O[C](N)C(=O)NCF + [H]; 88.5
C-C: CC(=O)O[CH]N + O=[C]NCF; 84.8
C-N: CC(=O)O[CH]C(=O)NCF + [NH2]; 84.3
C-O: CC([O])=O + N[CH]C(=O)NCF; 73.9

**CC(=O)OC(N)C(=O)NCN**

N-H: CC(=O)OC(N)C(=O)[N]CN + [H]; 111.8
N-H: CC(=O)OC([NH])C(=O)NCN + [H]; 104.2
N-H: CC(=O)OC(N)C(=O)NC[NH] + [H]; 102.4
C-N: CC(=O)OC(N)[C]=O + [NH]CN; 101.6
C-O: C[C]=O + NCNC(=O)C(N)[O]; 101.2
C-H: [CH2]C(=O)OC(N)C(=O)NCN + [H]; 100.5
C-C: [CH3] + NCNC(=O)C(N)O[C]=O; 96.4
C-N: CC(=O)OC(N)C([NH])=O + [CH2]N; 96.2
C-H: CC(=O)OC(N)C(=O)N[CH]N + [H]; 93.9
C-H: CC(=O)O[C](N)C(=O)NCN + [H]; 92.3
C-N: CC(=O)O[CH]C(=O)NCN + [NH2]; 86.2
C-C: CC(=O)O[CH]N + NCN[C]=O; 85.7
C-N: [CH2]NC(=O)C(N)OC(C)=O + [NH2]; 82.5
C-O: CC([O])=O + N[CH]C(=O)NCN; 80.5